Reaction enthalpies from bond strengths (computed, isolated molecules, 298.15 K, bond dissociation enthalpies in kJ/mol, ±2 kJ/mol):

CN(C)N1CC1Cl + C -> CN1CC1Cl + CNC: ΔH -35.9 kJ/mol
  broken: N-N in CN(C)N1CC1Cl 253.3, C-H in C 438.0
  formed: N-C in CN1CC1Cl 334.6, N-H in CNC 392.6

CN1CC1S(C)(=O)=O + N -> CS(=O)(=O)C1CN1CN + [H][H]: ΔH 56.9 kJ/mol
  broken: C-H in CN1CC1S(C)(=O)=O 407.9, N-H in N 448.6
  formed: C-N in CS(=O)(=O)C1CN1CN 364.2, H-H in [H][H] 435.4

COC(=O)N1CC1 + CCl -> CN1CC1 + COC(=O)Cl: ΔH 24.9 kJ/mol
  broken: N-C in COC(=O)N1CC1 360.3, C-Cl in CCl 349.7
  formed: N-C in CN1CC1 325.4, C-Cl in COC(=O)Cl 359.7

COC(=O)N1CC1N + [H][H] -> NC1CN1C=O + CO: ΔH 23.9 kJ/mol
  broken: C-O in COC(=O)N1CC1N 420.0, H-H in [H][H] 435.4
  formed: C-H in NC1CN1C=O 393.4, O-H in CO 438.1